**Computed enthalpies of isomers (isolated molecules, 298.15 K, machine-learned potential, ±1.1 kJ/mol)**

CH4BNO3

isomer: enthalpy above the lowest of these (kJ/mol)
- O/N=C/B(O)O: 0
- O=[N+]([O-])CBO: 280

C7H10N2O3

- C=C(C)/C=N/OC(=O)CC(N)=O: 0
- C=C(C)/C=N\OC(=O)CC(N)=O: 18